Calculated enthalpies of isomers (gas phase, 298.15 K):

C5H6N2O4 (±0.02 eV)

isomer: relative enthalpy (eV)
- N#C[C@H](O)C(=O)OCC(N)=O: 1.454
- N#CCOC(=O)[C@H](O)C(N)=O: 1.385
- COC(=O)N(CC#N)C(=O)O: 0.849
- O=CN1C[C@H]([N+](=O)[O-])CC1=O: 3.647
- NC(=O)[C@H]1C(=O)N[C@H]1C(=O)O: 0.642
- CC(=O)O[C@H]1NC(=O)NC1=O: 0.000
- CC(=O)NC(=O)C(=O)C(N)=O: 0.681
- NC(=O)[C@H]1NC(=O)[C@H]1C(=O)O: 0.731
- CC(=O)ON(CC#N)C(=O)O: 2.562
- O=C1N[C@H]([N+](=O)[O-])[C@H]1[C@@H]1CO1: 5.739
- O=C1N[C@H]([C@H]2CO2)[C@H]1[N+](=O)[O-]: 5.939
- O=C[C@H]1CC(=O)N([N+](=O)[O-])C1: 5.042

C11H10ClFO (±0.01 eV)

- O=C[C@H](/C=C\CCl)c1ccc(F)cc1: 0.065
- O=C[C@H](/C=C/CCl)c1ccc(F)cc1: 0.000

C12H14O4 (±0.011 eV)

- COc1ccc([C@H]2C(=O)OC[C@@H]2CO)cc1: 0.000
- COc1ccc([C@H]2C(=O)OC[C@H]2CO)cc1: 0.038

C12H15NO (±0.01 eV)

- Nc1ccc(/C=C\OCC2CC2)cc1: 0.002
- Nc1ccc(/C=C/OCC2CC2)cc1: 0.000

C12H8N2 (±0.03 eV)

- N#Cc1ccc(-c2ccccc2)nc1: 0.676
- c1ccc2c(c1)cnc1cccnc12: 0.000

C5H8FNO (±0.008 eV)

- C/C(=C\C(N)=O)CF: 0.024
- C/C(=C/C(N)=O)CF: 0.000